Calculated tautomers (gas phase, 298.15 K, machine-learned potential, ±0.4 kcal/mol)

tautomer A: tautomer B | ΔH (A to B) (kcal/mol) | ΔG (A to B) (kcal/mol)
CSCC(N)CC=O: CSCC(N)C=CO | 7.1 | 7.5